## Conformers of O=C(O)[C@]12NCCCC[C@@H]1[C@H](F)CN2C(F)(F)C(F)(F)F (calculated, gas phase, atoms numbered as in the SMILES, hydrogens last, from a machine-learned potential, ±0.1 kcal/mol)

conformer	shape	relative energy (kcal/mol)
1	O1-C2-O3-H22 -180°; O1-C2-C4-N5 8°; C13-N14-C15-F16 178°; N14-C15-C18-F19 57°	0.00
2	O1-C2-O3-H22 180°; O1-C2-C4-N5 172°; C13-N14-C15-F16 177°; N14-C15-C18-F19 167°; hydrogen bond O3-H···N5 1.85 Å	0.91
3	O1-C2-O3-H22 -178°; O1-C2-C4-N5 11°; C13-N14-C15-F16 -44°; N14-C15-C18-F19 175°	1.04
4	O1-C2-O3-H22 1°; O1-C2-C4-N5 37°; C13-N14-C15-F16 -28°; N14-C15-C18-F19 62°	2.59
5	O1-C2-O3-H22 3°; O1-C2-C4-N5 172°; C13-N14-C15-F16 -171°; N14-C15-C18-F19 -67°	2.94